**Proton affinities, calculated (isolated molecules, 298.15 K, ±0.5 kcal/mol)**

C(=CC1CO1)c1ccccc1

{"ion_formed": "C(=CC1C[OH+]1)c1ccccc1", "atom": "O", "proton_affinity_kcal_per_mol": 196.9}

C=C(C)C=CC(=O)O

{"ion_formed": "C=C(C)C=CC(O)=[OH+]", "atom": "O", "proton_affinity_kcal_per_mol": 200.7}

C=C(C)C=CN

{"ion_formed": "C=C(C)C=C[NH3+]", "atom": "N", "proton_affinity_kcal_per_mol": 209.8}

C=C(C)C=CN(C)C

{"ion_formed": "C=C(C)C=C[NH+](C)C", "atom": "N", "proton_affinity_kcal_per_mol": 222.3}